Isomers of C3H7BN2O2 (calculated, gas phase, 298.15 K, ±0.18 kcal/mol)

isomer: ΔH relative to the lowest isomer listed (kcal/mol)
- N/N=C\C=C\B(O)O: 2.9
- N/N=C\C=C/B(O)O: 2.7
- N/N=C/C=C/B(O)O: 0.6
- N/N=C/C=C\B(O)O: 0.0